## Proton affinities (computed, isolated molecules, 298.15 K, machine-learned potential, ±1.9 kJ/mol)

### COc1ncsn1

{"ion_formed": "COc1nsc[nH+]1", "atom": "N", "proton_affinity_kj_per_mol": 881}
{"ion_formed": "COc1ncs[nH+]1", "atom": "N", "proton_affinity_kj_per_mol": 870}
{"ion_formed": "C[OH+]c1ncsn1", "atom": "O", "proton_affinity_kj_per_mol": 740}

### COc1nnc(C)[nH]1

{"ion_formed": "COc1n[nH+]c(C)[nH]1", "atom": "N", "proton_affinity_kj_per_mol": 957}
{"ion_formed": "COc1[nH]c(C)n[nH+]1", "atom": "N", "proton_affinity_kj_per_mol": 945}
{"ion_formed": "C[OH+]c1nnc(C)[nH]1", "atom": "O", "proton_affinity_kj_per_mol": 713}

### COc1nnc(F)s1

{"ion_formed": "COc1[nH+]nc(F)s1", "atom": "N", "proton_affinity_kj_per_mol": 872}
{"ion_formed": "COc1n[nH+]c(F)s1", "atom": "N", "proton_affinity_kj_per_mol": 861}
{"ion_formed": "C[OH+]c1nnc(F)s1", "atom": "O", "proton_affinity_kj_per_mol": 682}

### COc1nnc(S)[nH]1

{"ion_formed": "COc1n[nH+]c(S)[nH]1", "atom": "N", "proton_affinity_kj_per_mol": 934}
{"ion_formed": "COc1[nH]c(S)n[nH+]1", "atom": "N", "proton_affinity_kj_per_mol": 928}
{"ion_formed": "COc1nnc([SH2+])[nH]1", "atom": "S", "proton_affinity_kj_per_mol": 738}
{"ion_formed": "C[OH+]c1nnc(S)[nH]1", "atom": "O", "proton_affinity_kj_per_mol": 702}

### COc1nnc(SC)s1

{"ion_formed": "COc1n[nH+]c(SC)s1", "atom": "N", "proton_affinity_kj_per_mol": 921}
{"ion_formed": "COc1[nH+]nc(SC)s1", "atom": "N", "proton_affinity_kj_per_mol": 915}
{"ion_formed": "COc1nnc([SH+]C)s1", "atom": "S", "proton_affinity_kj_per_mol": 792}
{"ion_formed": "C[OH+]c1nnc(SC)s1", "atom": "O", "proton_affinity_kj_per_mol": 718}

### COc1nnc[nH]1

{"ion_formed": "COc1n[nH+]c[nH]1", "atom": "N", "proton_affinity_kj_per_mol": 933}
{"ion_formed": "COc1[nH]cn[nH+]1", "atom": "N", "proton_affinity_kj_per_mol": 925}
{"ion_formed": "C[OH+]c1nnc[nH]1", "atom": "O", "proton_affinity_kj_per_mol": 698}

### COc1nnccc1C

{"ion_formed": "COc1n[nH+]ccc1C", "atom": "N", "proton_affinity_kj_per_mol": 950}
{"ion_formed": "COc1[nH+]nccc1C", "atom": "N", "proton_affinity_kj_per_mol": 931}
{"ion_formed": "C[OH+]c1nnccc1C", "atom": "O", "proton_affinity_kj_per_mol": 754}

### COc1nncn1C

{"ion_formed": "COc1n[nH+]cn1C", "atom": "N", "proton_affinity_kj_per_mol": 956}
{"ion_formed": "COc1[nH+]ncn1C", "atom": "N", "proton_affinity_kj_per_mol": 945}
{"ion_formed": "C[OH+]c1nncn1C", "atom": "O", "proton_affinity_kj_per_mol": 710}